Distorted molecules: computed forces (eV/Å, ±0.009) and positions (Å); atoms in the order of the SMILES, hydrogens last

CO[P@](C)(=O)OCSC

Energy above the relaxed shape: 0.373 eV

Forces:
C1 3.039 -2.037 5.016
O2 -0.080 -0.086 0.078
P3 0.048 0.004 -0.031
C4 -0.041 -0.018 -0.001
O5 0.011 0.000 0.008
O6 -0.002 0.012 0.022
C7 -0.004 -0.003 -0.022
S8 -0.011 0.000 -0.004
C9 0.012 -0.030 -0.022
H10 0.067 -0.045 0.071
H11 -3.106 2.187 -5.247
H12 0.040 -0.010 0.088
H13 0.006 0.008 0.017
H14 0.015 -0.003 -0.012
H15 0.008 -0.005 0.002
H16 0.005 -0.002 0.010
H17 0.003 -0.002 0.004
H18 -0.009 0.008 -0.002
H19 0.004 0.001 0.003
H20 -0.005 0.022 0.021

Positions:
C1 1.858 -0.408 -1.274
O2 1.102 -1.472 -0.679
P3 -0.311 -1.129 -0.064
C4 -0.860 -2.742 0.440
O5 -1.217 -0.360 -0.920
O6 0.036 -0.383 1.300
C7 -0.534 0.890 1.629
S8 0.456 2.298 1.124
C9 -0.301 2.697 -0.467
H10 2.004 0.400 -0.557
H11 1.404 -0.080 -2.050
H12 2.816 -0.831 -1.553
H13 -1.006 -3.360 -0.443
H14 -1.807 -2.637 0.965
H15 -0.126 -3.203 1.096
H16 -0.589 0.911 2.712
H17 -1.526 0.980 1.191
H18 -1.331 3.013 -0.324
H19 0.273 3.524 -0.878
H20 -0.275 1.845 -1.141

COC[C@H](F)[C@@H]1CO1

Energy above the relaxed shape: 0.557 eV

Forces:
C1 0.367 -0.218 -2.638
O2 0.349 -3.682 0.503
C3 0.483 1.909 0.541
C4 1.148 0.170 -1.225
F5 -0.088 1.075 0.477
C6 2.406 -0.264 1.040
C7 -0.965 -2.576 -2.441
O8 -0.900 -0.167 0.866
H9 -0.616 0.049 0.456
H10 0.622 0.689 1.058
H11 -0.364 0.333 -0.045
H12 -1.660 -0.390 0.725
H13 0.231 0.332 -0.180
H14 -1.337 0.031 -0.093
H15 -0.282 -0.354 -0.368
H16 0.211 0.453 0.449
H17 0.396 2.611 0.874

Positions:
C1 0.810 -2.239 1.461
O2 0.856 -1.211 0.419
C3 0.527 -0.008 0.906
C4 0.479 0.893 -0.281
F5 0.300 2.168 0.156
C6 -0.656 0.575 -1.271
C7 -1.489 1.632 -1.778
O8 -1.936 0.757 -0.762
H9 -0.179 -2.314 1.854
H10 1.559 -2.092 2.191
H11 1.092 -3.184 0.977
H12 -0.407 0.067 1.383
H13 1.250 0.332 1.657
H14 1.518 0.842 -0.736
H15 -0.447 -0.320 -1.824
H16 -1.967 1.405 -2.745
H17 -1.331 2.607 -1.548

CS(=O)(=O)NC(=O)Nc1ccc(Cl)cc1

Energy above the relaxed shape: 2.465 eV

Forces:
C1 -1.044 -3.266 5.650
S2 -2.190 3.763 -6.051
O3 2.295 -2.220 0.819
O4 0.828 0.222 -0.016
N5 0.103 -3.827 6.059
C6 -0.275 4.917 -4.645
O7 0.623 -4.440 4.014
N8 -4.867 0.496 -0.386
C9 2.212 0.763 -1.094
C10 9.340 1.435 -0.694
C11 -9.466 -2.573 2.405
C12 0.655 3.819 -3.030
Cl13 0.575 -0.336 0.342
C14 1.373 -3.958 2.947
C15 -0.403 -2.243 1.873
H16 1.189 0.676 -0.193
H17 -0.750 1.481 -1.122
H18 0.904 1.447 -3.578
H19 -0.588 1.000 -0.931
H20 0.859 -0.550 0.630
H21 -1.007 0.354 -0.686
H22 0.407 0.196 -0.122
H23 -1.541 1.235 -0.958
H24 0.766 1.606 -1.229

Positions:
C1 2.718 -0.488 -2.331
S2 2.999 0.759 -1.044
O3 1.972 1.815 -1.344
O4 4.376 1.072 -1.037
N5 2.674 0.153 0.295
C6 1.426 -0.331 0.881
O7 1.376 -1.183 1.642
N8 0.409 0.372 0.388
C9 -1.071 0.106 0.657
C10 -1.534 -0.949 1.454
C11 -2.768 -1.048 1.658
C12 -3.765 -0.276 1.099
Cl13 -5.482 -0.462 1.280
C14 -3.344 0.840 0.196
C15 -1.972 0.979 -0.009
H16 1.654 -0.868 -2.220
H17 3.388 -1.373 -2.014
H18 2.858 -0.037 -3.207
H19 3.425 -0.396 0.780
H20 0.493 1.114 -0.319
H21 -0.760 -1.539 1.998
H22 -3.174 -1.841 2.300
H23 -4.029 1.454 -0.258
H24 -1.614 1.669 -0.683

C[S@](=O)C1=C[C@H]1CCO

Energy above the relaxed shape: 1.834 eV

Forces:
C1 -1.530 -3.402 -1.421
S2 0.460 1.083 -0.422
O3 0.207 -0.693 0.148
C4 -1.373 0.506 0.121
C5 -0.056 0.636 0.522
C6 1.564 1.284 0.925
C7 6.094 -7.693 -1.467
C8 -2.825 8.627 4.514
O9 1.869 1.092 -1.430
H10 -0.270 1.098 0.278
H11 1.036 1.468 0.713
H12 0.424 0.340 0.166
H13 0.491 -0.784 -0.026
H14 -0.868 -0.713 0.020
H15 -2.272 0.456 -1.688
H16 -0.682 0.480 1.299
H17 -1.351 -2.635 -0.315
H18 1.368 0.033 -2.081
H19 -2.285 -1.185 0.148

Positions:
C1 -0.637 -0.123 -2.430
S2 -1.753 -0.876 -1.186
O3 -2.428 0.302 -0.557
C4 -0.395 -1.345 -0.163
C5 0.454 -2.179 0.334
C6 0.158 -0.929 1.140
C7 1.145 0.277 1.241
C8 0.581 1.498 1.175
O9 -0.141 1.838 0.061
H10 -0.051 -1.006 -2.814
H11 -0.076 0.608 -1.959
H12 -1.333 0.193 -3.214
H13 0.934 -3.111 0.284
H14 -0.369 -0.939 2.081
H15 1.966 0.128 2.119
H16 1.801 0.099 0.291
H17 1.319 2.462 1.341
H18 -0.141 1.587 2.176
H19 -0.987 1.472 0.027

O=C1C=CC=C[C@H]1B(O)O

Energy above the relaxed shape: 0.970 eV

Forces:
O1 0.908 2.371 2.205
C2 -1.524 -1.854 -1.001
C3 3.696 0.120 -2.788
C4 -3.533 -2.907 -1.136
C5 2.474 4.430 2.774
C6 -3.079 -0.568 1.149
C7 -0.405 -1.102 -0.747
B8 3.579 -1.283 0.796
O9 -2.195 2.192 -1.210
O10 -0.508 -1.556 1.633
H11 -2.226 0.731 2.471
H12 2.222 1.120 -0.217
H13 -0.421 -2.272 -1.494
H14 1.428 -0.702 -1.503
H15 0.283 0.385 -0.134
H16 -0.444 -0.501 0.631
H17 -0.258 1.399 -1.428

Positions:
O1 0.219 1.167 2.269
C2 -0.026 0.372 1.430
C3 -1.255 -0.466 1.552
C4 -1.337 -1.515 0.748
C5 -0.450 -1.914 -0.363
C6 0.687 -1.122 -0.497
C7 0.880 0.172 0.262
B8 0.620 1.285 -0.865
O9 -0.524 1.895 -0.827
O10 1.693 1.553 -1.705
H11 -1.921 -0.251 2.268
H12 -2.331 -2.156 0.860
H13 -0.584 -2.802 -0.833
H14 1.407 -1.290 -1.214
H15 1.897 0.184 0.638
H16 -0.548 2.602 -1.502
H17 1.538 2.216 -2.331

CC(C)(C)CC=C=CC(F)(F)F

Energy above the relaxed shape: 0.274 eV

Forces:
C1 -0.004 -0.019 0.031
C2 -0.004 0.015 -0.001
C3 -0.017 -0.013 0.017
C4 0.004 0.020 -0.006
C5 0.015 0.011 -0.016
C6 -0.016 -0.009 0.061
C7 0.048 0.073 -0.059
C8 -0.430 0.201 0.154
C9 -3.955 1.408 0.417
F10 5.549 -1.556 -0.277
F11 -0.547 0.201 -0.474
F12 -0.639 -0.306 0.182
H13 -0.002 0.008 -0.006
H14 0.008 0.016 -0.004
H15 0.001 -0.013 -0.012
H16 0.011 -0.005 -0.006
H17 0.004 0.013 -0.002
H18 0.000 0.004 -0.007
H19 0.002 -0.013 -0.009
H20 -0.002 -0.013 0.004
H21 -0.008 0.004 0.004
H22 -0.002 -0.002 0.011
H23 -0.002 0.000 -0.006
H24 -0.007 -0.016 -0.009
H25 -0.004 -0.014 0.011

Positions:
C1 -2.683 0.425 0.718
C2 -1.242 -0.077 0.779
C3 -1.038 -1.165 -0.271
C4 -0.964 -0.642 2.170
C5 -0.320 1.121 0.488
C6 1.148 0.795 0.532
C7 1.923 0.808 -0.517
C8 2.682 0.821 -1.582
C9 2.849 -0.381 -2.451
F10 4.033 -0.721 -2.520
F11 2.451 -0.127 -3.706
F12 2.155 -1.433 -2.017
H13 -2.910 0.834 -0.266
H14 -3.380 -0.390 0.915
H15 -2.857 1.207 1.461
H16 -0.019 -1.547 -0.256
H17 -1.718 -1.999 -0.089
H18 -1.236 -0.781 -1.273
H19 -1.056 0.134 2.933
H20 -1.678 -1.431 2.405
H21 0.036 -1.072 2.235
H22 -0.564 1.526 -0.496
H23 -0.526 1.903 1.225
H24 1.587 0.522 1.485
H25 3.225 1.702 -1.899

COC(=O)c1nccc(P(C)C)n1

Energy above the relaxed shape: 1.177 eV

Forces:
C1 4.135 2.276 3.096
O2 -0.768 -1.170 -1.613
C3 -0.481 -0.295 3.494
O4 0.048 -0.009 -1.082
C5 0.240 -0.657 -2.894
N6 -0.754 -0.079 2.511
C7 1.161 0.695 -1.770
C8 0.256 0.293 -3.942
C9 0.860 2.394 2.647
P10 -0.322 -1.524 0.581
C11 -0.312 -0.844 -0.188
C12 1.269 -2.020 -3.517
N13 0.314 0.550 -0.002
H14 -1.898 0.872 -1.340
H15 0.100 -0.947 -0.380
H16 -1.589 -1.158 -1.141
H17 0.173 0.340 0.991
H18 -1.101 -1.531 1.889
H19 0.550 0.336 0.478
H20 -0.411 0.141 -0.341
H21 -0.018 0.056 -0.161
H22 -1.139 -0.107 -0.326
H23 1.162 1.466 0.569
H24 -1.474 0.920 2.438

Positions:
C1 2.161 3.900 -1.585
O2 1.631 3.132 -0.525
C3 0.980 2.062 -1.079
O4 0.897 1.790 -2.225
C5 0.343 1.226 0.091
N6 0.640 1.546 1.291
C7 0.022 0.774 2.275
C8 -0.703 -0.323 1.984
C9 -0.901 -0.655 0.543
P10 -1.977 -1.907 -0.057
C11 -0.858 -2.527 -1.357
C12 -1.677 -3.172 1.311
N13 -0.396 0.164 -0.357
H14 1.478 4.269 -2.252
H15 2.967 3.434 -2.114
H16 2.759 4.744 -1.024
H17 0.225 1.064 3.267
H18 -1.085 -0.918 2.715
H19 0.103 -2.866 -1.011
H20 -1.278 -3.439 -1.774
H21 -0.737 -1.764 -2.114
H22 -0.579 -3.278 1.541
H23 -2.141 -4.161 0.908
H24 -2.204 -3.010 2.165

C=C(Cl)/C=C/OC

Energy above the relaxed shape: 0.308 eV

Forces:
C1 -0.028 0.004 0.005
C2 0.036 -0.036 0.015
Cl3 0.002 0.003 -0.002
C4 -0.052 -0.003 0.012
C5 0.035 -0.520 0.310
O6 0.778 -0.474 0.257
C7 -4.790 1.995 -1.007
H8 0.006 -0.007 0.002
H9 0.004 0.008 -0.006
H10 0.026 -0.033 0.018
H11 0.040 -0.021 0.014
H12 2.208 -0.859 0.410
H13 0.828 -0.446 -0.691
H14 0.908 0.390 0.664

Positions:
C1 2.599 -0.783 0.359
C2 1.306 -1.038 0.580
Cl3 0.885 -2.462 1.489
C4 0.217 -0.202 0.111
C5 -1.081 -0.464 0.335
O6 -2.134 0.270 -0.069
C7 -1.742 1.398 -0.779
H8 3.375 -1.432 0.729
H9 2.876 0.097 -0.204
H10 0.524 0.672 -0.445
H11 -1.399 -1.335 0.887
H12 -2.791 1.905 -1.035
H13 -1.309 1.199 -1.726
H14 -1.231 2.128 -0.207